Relaxed molecules, calculated positions (Å). Atoms in the order of the SMILES, hydrogens last

20
C7H8O4S
C 3.02 -0.25 3.39
C 2.19 0.20 2.64
C 1.19 0.76 1.75
C 1.30 0.25 0.34
O 1.96 -0.66 -0.06
O 0.52 1.04 -0.49
C 0.06 0.60 -1.71
O -0.16 1.40 -2.56
C -0.30 -0.85 -1.81
S -1.66 -1.31 -0.68
C -2.81 -0.02 -1.17
O -1.22 -0.98 0.70
H 3.75 -0.65 4.04
H 0.18 0.50 2.07
H 1.24 1.85 1.72
H -0.64 -1.05 -2.83
H 0.52 -1.51 -1.55
H -2.39 0.96 -0.96
H -3.71 -0.18 -0.58
H -3.03 -0.12 -2.24

Bonds of each atom but hydrogen, with their lengths:
C1: C2 1.21, H13 1.06
C2: C1 1.21, C3 1.45
C3: C2 1.45, C4 1.50, H14 1.09, H15 1.09
C4: C3 1.50, O5 1.19, O6 1.39
O5: C4 1.19
O6: C4 1.39, C7 1.38
C7: O6 1.38, O8 1.19, C9 1.50
O8: C7 1.19
C9: C7 1.50, S10 1.83, H16 1.09, H17 1.08
S10: C9 1.83, C11 1.80, O12 1.49
C11: S10 1.80, H18 1.09, H19 1.09, H20 1.10
O12: S10 1.49

Double bonds: C4=O5, C7=O8, S10=O12
Triple bond: C1#C2

SMILES: C#CCC(=O)OC(=O)C[S@](C)=O


19
C6H10O2S
C 0.96 1.49 1.92
C 1.12 0.24 1.48
C 0.00 -0.72 1.26
C -0.03 -1.26 -0.17
O 1.05 -2.14 -0.38
C 0.03 -0.14 -1.19
O 0.92 -0.11 -2.01
C -1.06 0.91 -1.20
S -2.54 0.26 -2.02
H 1.79 2.16 2.05
H -0.03 1.87 2.17
H 2.11 -0.12 1.25
H -0.96 -0.26 1.51
H 0.12 -1.60 1.91
H -0.98 -1.79 -0.32
H 1.52 -1.80 -1.15
H -0.70 1.80 -1.70
H -1.37 1.16 -0.19
H -1.96 0.06 -3.20

Bonds of each atom but hydrogen, with their lengths:
C1: C2 1.33, H10 1.07, H11 1.09
C2: C1 1.33, C3 1.49, H12 1.08
C3: C2 1.49, C4 1.53, H13 1.09, H14 1.10
C4: C3 1.53, O5 1.41, C6 1.52, H15 1.10
O5: C4 1.41, H16 0.96
C6: C4 1.52, O7 1.21, C8 1.51
O7: C6 1.21
C8: C6 1.51, S9 1.81, H17 1.08, H18 1.09
S9: C8 1.81, H19 1.33

Double bonds: C1=C2, C6=O7

C4 [C@H]: H15, O5, C6 anticlockwise seen from C3

SMILES: C=CC[C@H](O)C(=O)CS


30
C12H17Br
C 0.28 -2.87 -1.56
C -0.25 -2.36 -0.23
C -0.22 -3.45 0.83
C 0.44 -1.06 0.19
Br 2.37 -1.34 0.45
C -0.14 -0.42 1.43
C 0.36 1.00 1.71
C 0.08 1.95 0.58
C 1.08 2.30 -0.32
C 0.81 3.15 -1.40
C -0.48 3.64 -1.59
C -1.49 3.29 -0.70
C -1.21 2.45 0.38
H -0.35 -3.69 -1.92
H 0.29 -2.09 -2.32
H 1.30 -3.25 -1.46
H -1.29 -2.06 -0.38
H -0.75 -4.32 0.48
H -0.68 -3.13 1.76
H 0.81 -3.74 1.04
H 0.41 -0.36 -0.64
H 0.05 -1.05 2.30
H -1.23 -0.39 1.29
H -0.12 1.36 2.62
H 1.43 0.97 1.90
H 2.08 1.92 -0.18
H 1.60 3.41 -2.08
H -0.69 4.29 -2.42
H -2.49 3.67 -0.83
H -2.00 2.18 1.07

Bonds of each atom but hydrogen, with their lengths:
C1: C2 1.52, H14 1.09, H15 1.09, H16 1.09
C2: C1 1.52, C3 1.52, C4 1.53, H17 1.09
C3: C2 1.52, H18 1.08, H19 1.09, H20 1.09
C4: C2 1.53, Br5 1.97, C6 1.51, H21 1.09
Br5: C4 1.97
C6: C4 1.51, C7 1.53, H22 1.09, H23 1.10
C7: C6 1.53, C8 1.50, H24 1.09, H25 1.09
C8: C7 1.50, C9 1.39, C13 1.40
C9: C8 1.39, C10 1.40, H26 1.08
C10: C9 1.40, C11 1.39, H27 1.07
C11: C10 1.39, C12 1.39, H28 1.07
C12: C11 1.39, C13 1.40, H29 1.08
C13: C8 1.40, C12 1.40, H30 1.08

Aromatic bonds: C8:C9, C8:C13, C9:C10, C10:C11, C11:C12, C12:C13

C4 [C@H]: H21, Br5, C6 anticlockwise seen from C2

SMILES: CC(C)[C@H](Br)CCc1ccccc1


17
C4H9ClO2Si
O 0.16 1.88 1.10
C -0.12 1.92 -0.08
O 0.30 2.92 -0.88
C -0.89 0.88 -0.82
Si 0.20 -0.62 -1.20
C 0.85 -1.36 0.39
C -0.15 -1.42 1.54
Cl -1.65 -2.28 1.04
H 0.82 3.51 -0.32
H -1.28 1.29 -1.75
H -1.71 0.54 -0.19
H 1.34 -0.18 -2.02
H -0.61 -1.57 -1.98
H 1.70 -0.76 0.73
H 1.24 -2.36 0.18
H 0.24 -1.97 2.39
H -0.45 -0.42 1.85

Bonds of each atom but hydrogen, with their lengths:
O1: C2 1.21
C2: O1 1.21, O3 1.35, C4 1.49
O3: C2 1.35, H9 0.97
C4: C2 1.49, Si5 1.89, H10 1.09, H11 1.09
Si5: C4 1.89, C6 1.87, H12 1.47, H13 1.47
C6: Si5 1.87, C7 1.53, H14 1.09, H15 1.09
C7: C6 1.53, Cl8 1.80, H16 1.08, H17 1.09
Cl8: C7 1.80

Double bond: O1=C2

SMILES: O=C(O)C[SiH2]CCCl


20
C6H13N
C 0.65 1.44 -0.04
C -0.65 0.82 -0.55
C -0.85 1.13 -2.02
C -0.67 -0.69 -0.31
C -0.70 -1.07 1.14
C 0.35 -1.52 1.85
N 1.63 -1.78 1.35
H 0.82 1.19 1.01
H 0.64 2.52 -0.13
H 1.50 1.06 -0.63
H -1.48 1.26 0.02
H -1.80 0.74 -2.39
H -0.84 2.21 -2.21
H -0.05 0.68 -2.62
H -1.55 -1.11 -0.80
H 0.19 -1.14 -0.81
H -1.64 -0.98 1.67
H 0.22 -1.78 2.89
H 1.87 -1.26 0.53
H 2.35 -1.71 2.05

Bonds of each atom but hydrogen, with their lengths:
C1: C2 1.53, H8 1.09, H9 1.08, H10 1.10
C2: C1 1.53, C3 1.52, C4 1.53, H11 1.10
C3: C2 1.52, H12 1.09, H13 1.10, H14 1.10
C4: C2 1.53, C5 1.50, H15 1.09, H16 1.09
C5: C4 1.50, C6 1.35, H17 1.08
C6: C5 1.35, N7 1.40, H18 1.08
N7: C6 1.40, H19 1.00, H20 1.01

Double bond: C5=C6

C5=C6 Z: C4 and N7 on the same side

SMILES: CC(C)C/C=C\N


19
C5H8BClO4
O 0.10 0.51 1.56
C 0.33 0.39 0.34
C -0.73 0.11 -0.59
C -2.01 -0.02 -0.17
O -2.38 0.08 1.10
C -3.14 -0.32 -1.10
Cl -4.18 1.11 -1.28
C 1.74 0.51 -0.14
B 2.78 -0.39 0.68
O 2.57 -0.66 1.99
O 3.91 -0.88 0.12
H -0.51 0.02 -1.64
H -1.55 0.28 1.60
H -3.75 -1.12 -0.70
H -2.77 -0.58 -2.08
H 1.80 0.35 -1.22
H 2.05 1.55 0.05
H 1.75 -0.27 2.29
H 4.00 -0.67 -0.81

Bonds of each atom but hydrogen, with their lengths:
O1: C2 1.25
C2: O1 1.25, C3 1.44, C8 1.49
C3: C2 1.44, C4 1.35, H12 1.08
C4: C3 1.35, O5 1.33, C6 1.49
O5: C4 1.33, H13 0.99
C6: C4 1.49, Cl7 1.78, H14 1.08, H15 1.08
Cl7: C6 1.78
C8: C2 1.49, B9 1.60, H16 1.09, H17 1.10
B9: C8 1.60, O10 1.35, O11 1.35
O10: B9 1.35, H18 0.96
O11: B9 1.35, H19 0.96

Double bonds: O1=C2, C3=C4

C3=C4 Z: C2 and O5 on the same side

SMILES: O=C(/C=C(\O)CCl)CB(O)O